Reaction energies (calculated, gas phase, 298.15 K, machine-learned potential, ±3 kJ/mol)

| reaction | type | reaction enthalpy (kJ/mol) | Gibbs energy of reaction (kJ/mol) | log10 K |
| --- | --- | --- | --- | --- |
| CCc1cccnc1C(F)(F)F + ClCl (chlorine) = CCc1c(Cl)ccnc1C(F)(F)F + Cl (hydrogen chloride) | chlorination of the aromatic ring | -120.4 | -116.8 | 20.5 |
| CCc1cccnc1OOC + O[N+](=O)[O-] (nitric acid) = CCc1ccc([N+](=O)[O-])nc1OOC + O (water) | nitration of the aromatic ring with nitric acid | -122.9 | -117.3 | 20.6 |
| CCc1ncccc1CO + O[N+](=O)[O-] (nitric acid) = CCc1nccc([N+](=O)[O-])c1CO + O (water) | nitration of the aromatic ring with nitric acid | -114.1 | -105.3 | 18.4 |
| CCc1ncccc1O + C (methane) = CC (ethane) + Cc1ncccc1O | exchange of groups with methane | 8.9 | 5.4 | -0.9 |